## Conformers (calculated, isolated molecules, atoms numbered as in the SMILES, hydrogens last, machine-learned potential, ±0.1 kcal/mol)

### C(=Cc1ccco1)=Cc1ccco1

conformer,shape,ΔE (kcal/mol)
1,C1-C2-C3-C4 178°; C1-C8-C9-C10 178°,0.00
2,C1-C2-C3-C4 -4°; C1-C8-C9-C10 -180°,0.30
3,C1-C2-C3-C4 0°; C1-C8-C9-C10 0°,0.59
4,C1-C2-C3-C4 -4°; C1-C8-C9-C10 -5°,0.62

### C[C@H]1CC[C@H](NO)[C@H](C(=O)O[C@H](C)P(C)C)C1

conformer,shape,ΔE (kcal/mol)
1,C4-C5-N6-O7 61°; C5-N6-O7-H28 125°; C5-C8-C9-O10 -15°; C8-C9-O11-C12 -180°; C9-O11-C12-C13 -136°; C1 on C2 equatorial; N6 on C5 equatorial; C9 on C8 axial; hydrogen bond N6-H···O10 2.30 Å,0.00
2,C4-C5-N6-O7 172°; C5-N6-O7-H28 102°; C5-C8-C9-O10 95°; C8-C9-O11-C12 176°; C9-O11-C12-C13 -85°; C1 on C2 equatorial; N6 on C5 equatorial; C9 on C8 axial; hydrogen bond O7-H···O10 2.19 Å,0.29
3,C4-C5-N6-O7 61°; C5-N6-O7-H28 124°; C5-C8-C9-O10 -10°; C8-C9-O11-C12 -179°; C9-O11-C12-C13 -134°; C1 on C2 equatorial; N6 on C5 equatorial; C9 on C8 axial; hydrogen bond N6-H···O10 2.27 Å,1.11
4,C4-C5-N6-O7 173°; C5-N6-O7-H28 99°; C5-C8-C9-O10 -97°; C8-C9-O11-C12 -172°; C9-O11-C12-C13 -156°; C1 on C2 equatorial; N6 on C5 equatorial; C9 on C8 axial,1.58
5,C4-C5-N6-O7 -54°; C5-N6-O7-H28 -100°; C5-C8-C9-O10 -93°; C8-C9-O11-C12 -173°; C9-O11-C12-C13 -87°; hydrogen bond O7-H···O10 2.09 Å,4.16